**Reaction enthalpies from bond strengths, computed (gas phase, 298.15 K, bond dissociation enthalpies in kJ/mol, ±2 kJ/mol)**

CSCC(C)(C)C(=O)O + C → CCSC + CC(C)C(=O)O: ΔH 16.6 kJ/mol
  broken: C-C in CSCC(C)(C)C(=O)O 296.9, C-H in C 438.0
  formed: C-C in CCSC 342.5, C-H in CC(C)C(=O)O 375.8